A distorted molecule: calculated positions (Å), relaxed positions (Å), forces (eV/Å, ±0.009) and work on the way back, half of force times distance (eV); atoms in the order of the SMILES, hydrogens last

CC(=O)NCN(C)C

atom,x (Å),y (Å),z (Å),x0 (Å),y0 (Å),z0 (Å),Fx (eV/Å),Fy (eV/Å),Fz (eV/Å),work (eV)
C1,-1.140,-0.674,2.654,-1.140,-0.674,2.654,0.215,-0.291,-0.132,0.000
C2,-0.621,-1.058,1.290,-0.621,-1.058,1.290,2.603,-4.053,-1.118,0.000
O3,0.079,-2.182,1.080,0.015,-2.080,1.099,-3.210,5.165,0.896,0.375
N4,-0.942,-0.195,0.284,-0.942,-0.195,0.284,0.358,-0.764,0.453,0.000
C5,-0.575,-0.441,-1.105,-0.575,-0.441,-1.105,0.059,-0.035,-0.217,0.000
N6,0.595,0.254,-1.581,0.595,0.254,-1.581,-0.041,0.016,0.055,0.000
C7,0.433,1.694,-1.557,0.433,1.694,-1.557,-0.010,-0.009,0.004,0.000
C8,1.802,-0.147,-0.877,1.802,-0.147,-0.877,0.029,-0.012,-0.013,0.000
H9,-1.189,0.406,2.789,-1.189,0.406,2.789,0.022,-0.010,-0.066,0.000
H10,-2.140,-1.084,2.782,-2.140,-1.084,2.782,0.006,-0.022,-0.012,0.000
H11,-0.491,-1.108,3.408,-0.491,-1.108,3.408,-0.012,-0.003,0.012,0.000
H12,-1.472,0.624,0.518,-1.472,0.624,0.518,0.002,-0.002,0.058,0.000
H13,-1.419,-0.156,-1.732,-1.419,-0.156,-1.732,-0.004,0.022,0.027,0.000
H14,-0.405,-1.510,-1.191,-0.405,-1.510,-1.191,-0.004,-0.012,0.044,0.000
H15,1.283,2.159,-2.053,1.283,2.159,-2.053,0.006,0.010,-0.002,0.000
H16,0.377,2.103,-0.536,0.377,2.103,-0.536,0.001,0.002,-0.007,0.000
H17,-0.472,1.973,-2.097,-0.472,1.973,-2.097,0.001,0.002,-0.003,0.000
H18,2.666,0.295,-1.371,2.666,0.295,-1.371,-0.021,0.004,0.002,0.000
H19,1.894,-1.230,-0.896,1.894,-1.230,-0.896,-0.003,-0.003,0.012,0.000
H20,1.802,0.175,0.173,1.802,0.175,0.173,0.006,-0.007,0.007,0.000

Sum of the work: 0.375 eV. Energy above the relaxed shape: 0.433 eV